Conformers, calculated (gas phase, atoms numbered as in the SMILES, hydrogens last, machine-learned potential, ±0.4 kJ/mol)

Sc1ccnc(S)n1

conformer: shape, energy above the lowest (kJ/mol)
- 1: H9-S1-C2-C3 180°; N5-C6-S7-H12 0°, 0.00
- 2: H9-S1-C2-C3 179°; N5-C6-S7-H12 180°, 0.77
- 3: H9-S1-C2-C3 0°; N5-C6-S7-H12 -179°, 4.33

12
Sc1ccnc(S)n1 conformer 1, 0.00 kJ/mol
S 1.5177 -1.7720 1.7673
C 0.5721 -0.7908 0.6683
C -0.2550 -1.4129 -0.2684
C -0.9695 -0.5749 -1.1011
N -0.8944 0.7592 -1.0372
C -0.0729 1.2339 -0.1043
S 0.0947 2.9718 0.0580
N 0.6702 0.5324 0.7579
H 2.0733 -0.7195 2.3776
H -0.3324 -2.4867 -0.3376
H -1.6332 -0.9776 -1.8548
H -0.7706 3.2372 -0.9258

12
Sc1ccnc(S)n1 conformer 2, 0.77 kJ/mol
S -2.2481 -0.9850 -1.2604
C -0.8572 -0.4596 -0.3353
C -0.6269 -1.0077 0.9271
C 0.4898 -0.5470 1.5971
N 1.3175 0.3709 1.0896
C 0.9938 0.8198 -0.1205
S 2.0948 2.0221 -0.7654
N -0.0525 0.4566 -0.8700
H -1.9890 -0.1691 -2.2877
H -1.2837 -1.7485 1.3556
H 0.7387 -0.9208 2.5815
H 1.4229 2.1684 -1.9116

12
Sc1ccnc(S)n1 conformer 3, 4.33 kJ/mol
S -0.4708 2.3734 1.2665
C -0.1516 0.8146 0.5335
C 0.2026 -0.3264 1.2534
C 0.4110 -1.4734 0.5101
N 0.2907 -1.5148 -0.8191
C -0.0463 -0.3621 -1.3947
S -0.1939 -0.4351 -3.1396
N -0.2769 0.8070 -0.7918
H -0.2516 1.9811 2.5260
H 0.3092 -0.3204 2.3265
H 0.6858 -2.4021 0.9928
H -0.5083 0.8582 -3.2637

CC(=O)C/C=C/C(=O)CS(C)(=O)=O

- 1: C1-C2-C4-C5 46°; C2-C4-C5-C6 108°; C5-C6-C7-O8 169°; C6-C7-C9-S10 91°; C7-C9-S10-C11 61°, 0.00
- 2: C1-C2-C4-C5 -177°; C2-C4-C5-C6 127°; C5-C6-C7-O8 -171°; C6-C7-C9-S10 -93°; C7-C9-S10-C11 -64°, 0.67
- 3: C1-C2-C4-C5 180°; C2-C4-C5-C6 122°; C5-C6-C7-O8 -14°; C6-C7-C9-S10 85°; C7-C9-S10-C11 65°, 5.30
- 4: C1-C2-C4-C5 93°; C2-C4-C5-C6 -113°; C5-C6-C7-O8 172°; C6-C7-C9-S10 91°; C7-C9-S10-C11 63°, 5.59
- 5: C1-C2-C4-C5 168°; C2-C4-C5-C6 -128°; C5-C6-C7-O8 -1°; C6-C7-C9-S10 77°; C7-C9-S10-C11 59°, 5.62

C=CC/N=C\CC1CC1

- 1: C1-C2-C3-N4 -6°; C2-C3-N4-C5 91°; N4-C5-C6-C7 -140°; C5-C6-C7-C8 85°, 0.00
- 2: C1-C2-C3-N4 -5°; C2-C3-N4-C5 86°; N4-C5-C6-C7 -125°; C5-C6-C7-C8 -149°, 1.07
- 3: C1-C2-C3-N4 -8°; C2-C3-N4-C5 91°; N4-C5-C6-C7 101°; C5-C6-C7-C8 81°, 2.11
- 4: C1-C2-C3-N4 -7°; C2-C3-N4-C5 87°; N4-C5-C6-C7 118°; C5-C6-C7-C8 -158°, 2.46
- 5: C1-C2-C3-N4 -1°; C2-C3-N4-C5 174°; N4-C5-C6-C7 -128°; C5-C6-C7-C8 84°, 4.59

C=C[C@@H](O/C=C/c1ccc(C)cc1)C(=C)C

- 1: C1-C2-C3-O4 -5°; C2-C3-O4-C5 -166°; C3-O4-C5-C6 -3°; C5-C6-C7-C8 -26°; C2-C3-C14-C15 97°, 0.00
- 2: C1-C2-C3-O4 -145°; C2-C3-O4-C5 -164°; C3-O4-C5-C6 -3°; C5-C6-C7-C8 155°; C2-C3-C14-C15 99°, 1.82
- 3: C1-C2-C3-O4 -6°; C2-C3-O4-C5 -82°; C3-O4-C5-C6 9°; C5-C6-C7-C8 -155°; C2-C3-C14-C15 109°, 2.84
- 4: C1-C2-C3-O4 -4°; C2-C3-O4-C5 -174°; C3-O4-C5-C6 169°; C5-C6-C7-C8 -23°; C2-C3-C14-C15 111°, 3.03
- 5: C1-C2-C3-O4 -6°; C2-C3-O4-C5 -83°; C3-O4-C5-C6 9°; C5-C6-C7-C8 23°; C2-C3-C14-C15 -10°, 5.97

O=C(O)[C@@H]([SiH3])CCCO

- 1: O1-C2-O3-H10 1°; O1-C2-C4-Si5 -95°; C2-C4-C6-C7 67°; C4-C6-C7-C8 180°; C6-C7-C8-O9 -62°, 0.00
- 2: O1-C2-O3-H10 2°; O1-C2-C4-Si5 -98°; C2-C4-C6-C7 64°; C4-C6-C7-C8 68°; C6-C7-C8-O9 -69°, 4.14
- 3: O1-C2-O3-H10 1°; O1-C2-C4-Si5 100°; C2-C4-C6-C7 61°; C4-C6-C7-C8 178°; C6-C7-C8-O9 62°, 6.26
- 4: O1-C2-O3-H10 -174°; O1-C2-C4-Si5 -29°; C2-C4-C6-C7 61°; C4-C6-C7-C8 62°; C6-C7-C8-O9 -75°; hydrogen bond O3-H···O9 1.81 Å, 6.69
- 5: O1-C2-O3-H10 1°; O1-C2-C4-Si5 -91°; C2-C4-C6-C7 82°; C4-C6-C7-C8 -63°; C6-C7-C8-O9 -179°, 7.05

C#Cc1ccnc(NNC#CBr)c1NC(=O)n1ncnn1

- 1: N6-C7-N8-N9 -2°; C7-N8-N9-C10 95°; C7-C13-N14-C15 -53°; C13-N14-C15-O16 8°; N14-C15-N17-N18 -175°; hydrogen bond N8-H···O16 1.93 Å, 0.00
- 2: N6-C7-N8-N9 -131°; C7-N8-N9-C10 79°; C7-C13-N14-C15 122°; C13-N14-C15-O16 9°; N14-C15-N17-N18 -171°, 8.92
- 3: N6-C7-N8-N9 4°; C7-N8-N9-C10 178°; C7-C13-N14-C15 -53°; C13-N14-C15-O16 6°; N14-C15-N17-N18 -176°; hydrogen bond N8-H···O16 1.94 Å, 14.23
- 4: N6-C7-N8-N9 131°; C7-N8-N9-C10 148°; C7-C13-N14-C15 -119°; C13-N14-C15-O16 -6°; N14-C15-N17-N18 -179°, 14.72
- 5: N6-C7-N8-N9 -124°; C7-N8-N9-C10 -142°; C7-C13-N14-C15 -112°; C13-N14-C15-O16 -9°; N14-C15-N17-N18 -177°, 15.21